Conformers (computed, gas phase, atoms numbered as in the SMILES, hydrogens last, from a machine-learned potential, ±0.004 eV):

CCO[C@@H]1O[C@@H](F)[C@@H](O)[C@](F)(S)[C@@H]2CCNC[C@@]12O:

conformer,shape,ΔE (eV)
1,C1-C2-O3-C4 112°; C2-O3-C4-O5 -65°; C6-C8-O9-H28 -55°; C8-C10-S12-H29 -99°; C17-C18-O19-H38 79°; C10 on C13 equatorial; O19 on C18 axial; C4 on C18 equatorial; hydrogen bond O19-H···O3 2.28 Å,0.000
2,C1-C2-O3-C4 112°; C2-O3-C4-O5 -65°; C6-C8-O9-H28 -53°; C8-C10-S12-H29 68°; C17-C18-O19-H38 85°; C10 on C13 equatorial; O19 on C18 axial; C4 on C18 equatorial,0.046
3,C1-C2-O3-C4 107°; C2-O3-C4-O5 -65°; C6-C8-O9-H28 -168°; C8-C10-S12-H29 -101°; C17-C18-O19-H38 81°; C10 on C13 equatorial; O19 on C18 axial; C4 on C18 equatorial; hydrogen bond O19-H···O3 2.28 Å,0.046
4,C1-C2-O3-C4 -174°; C2-O3-C4-O5 -66°; C6-C8-O9-H28 81°; C8-C10-S12-H29 37°; C17-C18-O19-H38 68°; C10 on C13 equatorial; O19 on C18 axial; C4 on C18 equatorial,0.206

CCO[C@@H]1O[C@@H](F)[C@@H](O)[C@](F)(S)[C@H]2CCNC[C@]12O:

conformer,shape,ΔE (eV)
1,C1-C2-O3-C4 -173°; C2-O3-C4-O5 -70°; C6-C8-O9-H28 -49°; C8-C10-S12-H29 61°; C17-C18-O19-H38 180°; C10 on C13 equatorial; O19 on C18 axial; C4 on C18 equatorial; hydrogen bond O19-H···O9 1.95 Å,0.000
2,C1-C2-O3-C4 99°; C2-O3-C4-O5 -66°; C6-C8-O9-H28 64°; C8-C10-S12-H29 40°; C17-C18-O19-H38 36°; C10 on C13 equatorial; O19 on C18 axial; C4 on C18 equatorial; hydrogen bond O19-H···N16 2.18 Å,0.056
3,C1-C2-O3-C4 180°; C2-O3-C4-O5 -74°; C6-C8-O9-H28 -166°; C8-C10-S12-H29 -157°; C17-C18-O19-H38 -174°; C10 on C13 equatorial; O19 on C18 axial; C4 on C18 equatorial; hydrogen bond O19-H···O9 2.04 Å,0.068
4,C1-C2-O3-C4 -82°; C2-O3-C4-O5 -73°; C6-C8-O9-H28 106°; C8-C10-S12-H29 58°; C17-C18-O19-H38 -56°; C10 on C13 equatorial; O19 on C18 axial; C4 on C18 equatorial; hydrogen bond O9-H···O19 1.91 Å,0.132
5,C1-C2-O3-C4 87°; C2-O3-C4-O5 -84°; C6-C8-O9-H28 53°; C8-C10-S12-H29 42°; C17-C18-O19-H38 37°; C10 on C13 equatorial; O19 on C18 axial; C4 on C18 equatorial,0.200

CCO[C@@H]1O[C@@H](NO)[C@@H]2[C@@H](NC[C@@H]2C(C)(C)C)S1:

conformer,shape,ΔE (eV)
1,C1-C2-O3-C4 178°; C2-O3-C4-O5 -161°; O5-C6-N7-O8 -58°; C6-N7-O8-H27 49°; C12-C13-C14-C15 -177°; hydrogen bond O8-H···O5 2.23 Å,0.000
2,C1-C2-O3-C4 -178°; C2-O3-C4-O5 -63°; O5-C6-N7-O8 -65°; C6-N7-O8-H27 -126°; C12-C13-C14-C15 63°,0.014
3,C1-C2-O3-C4 -84°; C2-O3-C4-O5 -66°; O5-C6-N7-O8 -58°; C6-N7-O8-H27 50°; C12-C13-C14-C15 -178°; hydrogen bond O8-H···O5 2.22 Å,0.048
4,C1-C2-O3-C4 -67°; C2-O3-C4-O5 -56°; O5-C6-N7-O8 -66°; C6-N7-O8-H27 -126°; C12-C13-C14-C15 -57°,0.063
5,C1-C2-O3-C4 -179°; C2-O3-C4-O5 -63°; O5-C6-N7-O8 48°; C6-N7-O8-H27 79°; C12-C13-C14-C15 -58°; hydrogen bond O8-H···N11 1.87 Å,0.087

CCO[C@@H]1O[C@@]1(CCO)NC(=O)C1CCC1:

conformer,shape,ΔE (eV)
1,C1-C2-O3-C4 180°; C2-O3-C4-O5 176°; O5-C6-C7-C8 -170°; C6-C7-C8-O9 61°; C7-C8-O9-H27 -77°; hydrogen bond O9-H···O12 1.87 Å,0.000
2,C1-C2-O3-C4 -80°; C2-O3-C4-O5 -88°; O5-C6-C7-C8 64°; C6-C7-C8-O9 67°; C7-C8-O9-H27 -173°; hydrogen bond N10-H···O9 2.05 Å,0.068
3,C1-C2-O3-C4 -178°; C2-O3-C4-O5 -78°; O5-C6-C7-C8 -157°; C6-C7-C8-O9 50°; C7-C8-O9-H27 37°; hydrogen bond O9-H···O3 2.18 Å,0.104
4,C1-C2-O3-C4 -71°; C2-O3-C4-O5 -175°; O5-C6-C7-C8 61°; C6-C7-C8-O9 61°; C7-C8-O9-H27 -174°; hydrogen bond N10-H···O9 2.13 Å,0.122

CCO[C@@H]1O[C@]1(CCO)NC(=O)C1CCC1:

conformer,shape,ΔE (eV)
1,C1-C2-O3-C4 -178°; C2-O3-C4-O5 -76°; O5-C6-C7-C8 -87°; C6-C7-C8-O9 64°; C7-C8-O9-H27 -78°; hydrogen bond O9-H···O12 1.93 Å,0.000
2,C1-C2-O3-C4 -68°; C2-O3-C4-O5 -66°; O5-C6-C7-C8 -86°; C6-C7-C8-O9 64°; C7-C8-O9-H27 -78°; hydrogen bond O9-H···O12 1.94 Å,0.048
3,C1-C2-O3-C4 -177°; C2-O3-C4-O5 -86°; O5-C6-C7-C8 42°; C6-C7-C8-O9 -68°; C7-C8-O9-H27 47°; hydrogen bond O9-H···O5 2.03 Å,0.053
4,C1-C2-O3-C4 72°; C2-O3-C4-O5 -89°; O5-C6-C7-C8 169°; C6-C7-C8-O9 -176°; C7-C8-O9-H27 -67°,0.085
5,C1-C2-O3-C4 -77°; C2-O3-C4-O5 178°; O5-C6-C7-C8 125°; C6-C7-C8-O9 51°; C7-C8-O9-H27 41°; hydrogen bond O9-H···O12 1.83 Å,0.105

CCO[C@@H]1O[C@@H]2C[C@@H](C#N)CC[C@@H]2[C@@H]1OC:

conformer,shape,ΔE (eV)
1,C1-C2-O3-C4 180°; C2-O3-C4-O5 -69°; C13-C14-O15-C16 176°; O5 on C6 axial; C9 on C8 equatorial; C14 on C13 equatorial,0.000
2,C1-C2-O3-C4 -85°; C2-O3-C4-O5 -71°; C13-C14-O15-C16 176°; O5 on C6 axial; C9 on C8 equatorial; C14 on C13 equatorial,0.055
3,C1-C2-O3-C4 -180°; C2-O3-C4-O5 -147°; C13-C14-O15-C16 72°; O5 on C6 axial; C9 on C8 equatorial; C14 on C13 equatorial,0.085